**Conformers (computed, gas phase, atoms numbered as in the SMILES, hydrogens last, machine-learned potential, ±0.004 eV)**

COC(=O)c1c[nH]c(C(C)=O)n1:

conformer	shape	ΔE (eV)
1	C1-O2-C3-O4 0°; O2-C3-C5-C6 -180°; N7-C8-C9-C10 -180°	0.000
2	C1-O2-C3-O4 0°; O2-C3-C5-C6 -1°; N7-C8-C9-C10 180°	0.028
3	C1-O2-C3-O4 -168°; O2-C3-C5-C6 -169°; N7-C8-C9-C10 -180°	0.323

CC(C)(C)c1ccncc1[N+](=O)[O-]:

conformer	shape	ΔE (eV)
1	C1-C2-C5-C6 -99°; C9-C10-N11-O12 -62°	0.000
2	C1-C2-C5-C6 180°; C9-C10-N11-O12 89°	0.059

NC(=O)[C@]1(OC(=O)c2cocn2)CCCC[C@H](/C=N\O)C1:

conformer	shape	ΔE (eV)
1	H22-N1-C2-O3 173°; N1-C2-C4-O5 11°; C2-C4-O5-C6 -171°; C4-O5-C6-O7 -3°; O5-C6-C8-C9 174°	0.000
2	H22-N1-C2-O3 -13°; N1-C2-C4-O5 -31°; C2-C4-O5-C6 -67°; C4-O5-C6-O7 12°; O5-C6-C8-C9 9°	0.021
3	H22-N1-C2-O3 -9°; N1-C2-C4-O5 -35°; C2-C4-O5-C6 -62°; C4-O5-C6-O7 5°; O5-C6-C8-C9 -177°	0.086
4	H22-N1-C2-O3 9°; N1-C2-C4-O5 31°; C2-C4-O5-C6 65°; C4-O5-C6-O7 -6°; O5-C6-C8-C9 179°	0.131
5	H22-N1-C2-O3 -12°; N1-C2-C4-O5 -33°; C2-C4-O5-C6 -61°; C4-O5-C6-O7 9°; O5-C6-C8-C9 -175°	0.138